# Bond dissociation enthalpies, computed (gas phase, 298.15 K, from a machine-learned potential, ±0.6 kcal/mol)

## OCOCOCc1ccc(Cl)cc1

| bond | radicals formed | bond dissociation enthalpy (kcal/mol) |
| --- | --- | --- |
| C-O | [OH] (hydroxyl radical) + [CH2]OCOCc1ccc(Cl)cc1 | 98.7 |
| C-O | [CH2]O + [O]COCc1ccc(Cl)cc1 | 89.0 |
| C-O | [O]CO + [CH2]OCc1ccc(Cl)cc1 | 88.7 |
| C-O | [CH2]OCO + [O]Cc1ccc(Cl)cc1 | 90.2 |
| C-O | [O]COCO + [CH2]c1ccc(Cl)cc1 | 72.5 |
| C-C | [CH2]OCOCO + Clc1cc[c]cc1 | 101.7 |
| C-Cl | OCOCOCc1cc[c]cc1 + [Cl] (chlorine atom) | 97.0 |
| O-H | [O]COCOCc1ccc(Cl)cc1 + [H] (hydrogen atom) | 105.5 |
| C-H | O[CH]OCOCc1ccc(Cl)cc1 + [H] (hydrogen atom) | 97.9 |
| C-H | OCO[CH]OCc1ccc(Cl)cc1 + [H] (hydrogen atom) | 98.0 |
| C-H | OCOCO[CH]c1ccc(Cl)cc1 + [H] (hydrogen atom) | 85.7 |
| C-H | OCOCOCc1[c]cc(Cl)cc1 + [H] (hydrogen atom) | 113.2 |
| C-H | OCOCOCc1c[c]c(Cl)cc1 + [H] (hydrogen atom) | 114.5 |

## [SiH3]COCOCc1ccc(Cl)cc1

| bond | radicals formed | bond dissociation enthalpy (kcal/mol) |
| --- | --- | --- |
| C-Si | [SiH3] + [CH2]OCOCc1ccc(Cl)cc1 | 80.0 |
| C-O | [CH2][SiH3] + [O]COCc1ccc(Cl)cc1 | 78.7 |
| C-O | [O]C[SiH3] + [CH2]OCc1ccc(Cl)cc1 | 82.7 |
| C-O | [CH2]OC[SiH3] + [O]Cc1ccc(Cl)cc1 | 89.9 |
| C-O | [O]COC[SiH3] + [CH2]c1ccc(Cl)cc1 | 72.7 |
| C-C | [CH2]OCOC[SiH3] + Clc1cc[c]cc1 | 101.0 |
| C-Cl | [SiH3]COCOCc1cc[c]cc1 + [Cl] (chlorine atom) | 97.2 |
| Si-H | [SiH2]COCOCc1ccc(Cl)cc1 + [H] (hydrogen atom) | 92.8 |
| C-H | [SiH3][CH]OCOCc1ccc(Cl)cc1 + [H] (hydrogen atom) | 91.1 |
| C-H | [SiH3]CO[CH]OCc1ccc(Cl)cc1 + [H] (hydrogen atom) | 98.3 |
| C-H | [SiH3]COCO[CH]c1ccc(Cl)cc1 + [H] (hydrogen atom) | 83.9 |
| C-H | [SiH3]COCOCc1[c]cc(Cl)cc1 + [H] (hydrogen atom) | 112.9 |
| C-H | [SiH3]COCOCc1c[c]c(Cl)cc1 + [H] (hydrogen atom) | 114.5 |

## c1ccc(CCOCOCc2cccs2)cc1

| bond | radicals formed | bond dissociation enthalpy (kcal/mol) |
| --- | --- | --- |
| C-C | [c]1ccccc1 (phenyl radical) + [CH2]COCOCc1cccs1 | 103.3 |
| C-C | [CH2]c1ccccc1 (benzyl radical) + [CH2]OCOCc1cccs1 | 75.5 |
| C-O | [CH2]Cc1ccccc1 + [O]COCc1cccs1 | 85.8 |
| C-O | [O]CCc1ccccc1 + [CH2]OCc1cccs1 | 89.5 |
| C-O | [CH2]OCCc1ccccc1 + [O]Cc1cccs1 | 90.3 |
| C-O | [O]COCCc1ccccc1 + [CH2]c1cccs1 | 70.1 |
| C-C | [CH2]OCOCCc1ccccc1 + [c]1cccs1 | 105.1 |
| C-H | [c]1ccc(CCOCOCc2cccs2)cc1 + [H] (hydrogen atom) | 112.8 |
| C-H | [c]1cccc(CCOCOCc2cccs2)c1 + [H] (hydrogen atom) | 112.5 |
| C-H | [c]1ccccc1CCOCOCc1cccs1 + [H] (hydrogen atom) | 112.3 |
| C-H | [CH](COCOCc1cccs1)c1ccccc1 + [H] (hydrogen atom) | 93.1 |
| C-H | [CH](Cc1ccccc1)OCOCc1cccs1 + [H] (hydrogen atom) | 93.7 |
| C-H | [CH](OCCc1ccccc1)OCc1cccs1 + [H] (hydrogen atom) | 97.3 |
| C-H | [CH](OCOCCc1ccccc1)c1cccs1 + [H] (hydrogen atom) | 83.8 |
| C-H | [c]1ccsc1COCOCCc1ccccc1 + [H] (hydrogen atom) | 115.6 |
| C-H | [c]1csc(COCOCCc2ccccc2)c1 + [H] (hydrogen atom) | 115.5 |
| C-H | [c]1ccc(COCOCCc2ccccc2)s1 + [H] (hydrogen atom) | 117.4 |